Conformers, calculated (gas phase, atoms numbered as in the SMILES, hydrogens last, from a machine-learned potential, ±0.4 kJ/mol):

**CC(=O)C/C(=C\O)C1CC1**

conformer: shape, energy above the lowest (kJ/mol)
- 1: C1-C2-C4-C5 98°; C2-C4-C5-C6 69°; C5-C6-O7-H17 -20°; C4-C5-C8-C9 157°; hydrogen bond O7-H···O3 1.85 Å, 0.00
- 2: C1-C2-C4-C5 -94°; C2-C4-C5-C6 -68°; C5-C6-O7-H17 21°; C4-C5-C8-C9 74°; hydrogen bond O7-H···O3 1.87 Å, 1.22

**CC(=O)C/C(=C/OC(F)(F)F)C1CC1**

- 1: C1-C2-C4-C5 -174°; C2-C4-C5-C6 -113°; C5-C6-O7-C8 161°; C6-O7-C8-F9 -60°; C4-C5-C12-C13 133°, 0.00
- 2: C1-C2-C4-C5 -169°; C2-C4-C5-C6 -114°; C5-C6-O7-C8 -179°; C6-O7-C8-F9 61°; C4-C5-C12-C13 135°, 0.28
- 3: C1-C2-C4-C5 71°; C2-C4-C5-C6 -118°; C5-C6-O7-C8 -170°; C6-O7-C8-F9 60°; C4-C5-C12-C13 -140°, 1.16
- 4: C1-C2-C4-C5 -59°; C2-C4-C5-C6 118°; C5-C6-O7-C8 -167°; C6-O7-C8-F9 -61°; C4-C5-C12-C13 -137°, 1.55
- 5: C1-C2-C4-C5 60°; C2-C4-C5-C6 -117°; C5-C6-O7-C8 -171°; C6-O7-C8-F9 180°; C4-C5-C12-C13 140°, 1.69

**CC(=O)C/C(=C/[SiH3])C1CC1**

- 1: C1-C2-C4-C5 -59°; C2-C4-C5-C6 112°; C4-C5-C8-C9 -18°, 0.00
- 2: C1-C2-C4-C5 -173°; C2-C4-C5-C6 -114°; C4-C5-C8-C9 137°, 1.26
- 3: C1-C2-C4-C5 -65°; C2-C4-C5-C6 117°; C4-C5-C8-C9 -140°, 2.14
- 4: C1-C2-C4-C5 -169°; C2-C4-C5-C6 -97°; C4-C5-C8-C9 -139°, 3.79
- 5: C1-C2-C4-C5 -81°; C2-C4-C5-C6 -18°; C4-C5-C8-C9 67°, 4.73

**CC(=O)C/C(=C\[SiH3])C1CC1**

- 1: C1-C2-C4-C5 -85°; C2-C4-C5-C6 109°; C4-C5-C8-C9 -97°, 0.00
- 2: C1-C2-C4-C5 72°; C2-C4-C5-C6 -108°; C4-C5-C8-C9 -166°, 0.54
- 3: C1-C2-C4-C5 -123°; C2-C4-C5-C6 -78°; C4-C5-C8-C9 -83°, 1.92
- 4: C1-C2-C4-C5 173°; C2-C4-C5-C6 -106°; C4-C5-C8-C9 156°, 2.41

**CC(=O)C/C(=C/c1ccc(C)cc1)C1CC1**

- 1: C1-C2-C4-C5 173°; C2-C4-C5-C6 115°; C5-C6-C7-C8 -144°; C4-C5-C14-C15 -135°, 0.00
- 2: C1-C2-C4-C5 -176°; C2-C4-C5-C6 113°; C5-C6-C7-C8 -145°; C4-C5-C14-C15 -65°, 0.15
- 3: C1-C2-C4-C5 -59°; C2-C4-C5-C6 118°; C5-C6-C7-C8 -146°; C4-C5-C14-C15 -137°, 0.53
- 4: C1-C2-C4-C5 -130°; C2-C4-C5-C6 -102°; C5-C6-C7-C8 38°; C4-C5-C14-C15 -138°, 5.14

**CC(=O)C/C(=C\c1ccc(C)cc1)C1CC1**

- 1: C1-C2-C4-C5 -161°; C2-C4-C5-C6 -103°; C5-C6-C7-C8 -135°; C4-C5-C14-C15 -85°, 0.00
- 2: C1-C2-C4-C5 175°; C2-C4-C5-C6 -104°; C5-C6-C7-C8 -134°; C4-C5-C14-C15 79°, 1.73
- 3: C1-C2-C4-C5 -84°; C2-C4-C5-C6 102°; C5-C6-C7-C8 -128°; C4-C5-C14-C15 -163°, 2.77
- 4: C1-C2-C4-C5 -71°; C2-C4-C5-C6 115°; C5-C6-C7-C8 -128°; C4-C5-C14-C15 160°, 4.00
- 5: C1-C2-C4-C5 -72°; C2-C4-C5-C6 112°; C5-C6-C7-C8 56°; C4-C5-C14-C15 90°, 4.00